## Reaction enthalpies from bond strengths, calculated (gas phase, 298.15 K, bond dissociation enthalpies in kJ/mol, ±2 kJ/mol)

CC(=O)OOC(=O)CC=O + hydrogen sulfide, S → CC(=O)OS + O=CCC(=O)O; broken O-O in CC(=O)OOC(=O)CC=O 151.7, S-H in hydrogen sulfide, S 380.5; formed O-S in CC(=O)OS 255.4, O-H in O=CCC(=O)O 464.5; ΔH 532.2 - 719.9 = -187.7 kJ/mol

C=C(C)C(O)(O)COC + chloromethane, CCl → methane, C + C=C(C)C(O)(O)COCCl; broken H-C in C=C(C)C(O)(O)COC 408.9, C-Cl in chloromethane, CCl 349.7; formed H-C in methane, C 438.0, C-Cl in C=C(C)C(O)(O)COCCl 348.2; ΔH 758.6 - 786.2 = -27.6 kJ/mol